# Conformers (calculated, gas phase, atoms numbered as in the SMILES, hydrogens last, ±0.4 kJ/mol)

## C[C@H](Br)N(c1nnsc1[N+](=O)[O-])[C@H](Cl)C#N

| conformer | shape | ΔE (kJ/mol) |
| --- | --- | --- |
| 1 | C1-C2-N4-C5 -177°; C2-N4-C5-N6 -131°; S8-C9-N10-O11 -165°; C2-N4-C13-Cl14 55° | 0.0 |
| 2 | C1-C2-N4-C5 51°; C2-N4-C5-N6 91°; S8-C9-N10-O11 -6°; C2-N4-C13-Cl14 166° | 4.4 |
| 3 | C1-C2-N4-C5 -140°; C2-N4-C5-N6 -135°; S8-C9-N10-O11 10°; C2-N4-C13-Cl14 -138° | 5.2 |
| 4 | C1-C2-N4-C5 -140°; C2-N4-C5-N6 -105°; S8-C9-N10-O11 163°; C2-N4-C13-Cl14 -96° | 10.0 |
| 5 | C1-C2-N4-C5 -133°; C2-N4-C5-N6 -26°; S8-C9-N10-O11 -6°; C2-N4-C13-Cl14 92° | 10.6 |

## C[C@H](Br)Nc1cnncc1C(=O)c1ncn[nH]1

| conformer | shape | ΔE (kJ/mol) |
| --- | --- | --- |
| 1 | C1-C2-N4-C5 -167°; C2-N4-C5-C6 4°; C9-C10-C11-O12 -177°; C10-C11-C13-N14 2°; hydrogen bond N4-H···O12 1.86 Å | 0.0 |
| 2 | C1-C2-N4-C5 -168°; C2-N4-C5-C6 3°; C9-C10-C11-O12 20°; C10-C11-C13-N14 -8°; hydrogen bond N4-H···N14 1.81 Å | 10.3 |
| 3 | C1-C2-N4-C5 61°; C2-N4-C5-C6 2°; C9-C10-C11-O12 176°; C10-C11-C13-N14 -5°; hydrogen bond N4-H···O12 1.83 Å | 14.8 |
| 4 | C1-C2-N4-C5 -93°; C2-N4-C5-C6 4°; C9-C10-C11-O12 178°; C10-C11-C13-N14 0°; hydrogen bond N4-H···O12 1.86 Å | 16.7 |
| 5 | C1-C2-N4-C5 -89°; C2-N4-C5-C6 0°; C9-C10-C11-O12 -180°; C10-C11-C13-N14 2°; hydrogen bond N4-H···O12 1.85 Å | 16.8 |

## CC(C)[C@H]1[C@H](O[C@H](C)Br)[C@](Br)(CS)S[C@@H]2OCOC[C@@]21C(F)(F)F

| conformer | shape | ΔE (kJ/mol) |
| --- | --- | --- |
| 1 | C1-C2-C4-C5 -41°; C4-C5-O6-C7 126°; C5-O6-C7-C8 -160°; C5-C10-C12-S13 -65°; C10-C12-S13-H40 79° | 0.0 |
| 2 | C1-C2-C4-C5 169°; C4-C5-O6-C7 129°; C5-O6-C7-C8 -146°; C5-C10-C12-S13 -170°; C10-C12-S13-H40 -64° | 4.9 |
| 3 | C1-C2-C4-C5 169°; C4-C5-O6-C7 159°; C5-O6-C7-C8 -87°; C5-C10-C12-S13 -58°; C10-C12-S13-H40 -82° | 10.1 |
| 4 | C1-C2-C4-C5 -60°; C4-C5-O6-C7 81°; C5-O6-C7-C8 -169°; C5-C10-C12-S13 -177°; C10-C12-S13-H40 -70° | 15.9 |
| 5 | C1-C2-C4-C5 -75°; C4-C5-O6-C7 83°; C5-O6-C7-C8 -169°; C5-C10-C12-S13 -176°; C10-C12-S13-H40 -64°; C2 on C4 axial; O6 on C5 axial; Br11 on C10 axial; C12 on C10 equatorial; O16 on C15 equatorial; C19 on C20 axial; C21 on C20 equatorial; S14 on C15 axial; C21 on C20 axial; C4 on C20 equatorial | 16.2 |

## C[C@H](Br)O[C@H]1C[C@H](S(N)(=O)=O)C[C@@H]1O[C@@H]1CO[C@@H]2CC[C@H]21

| conformer | shape | ΔE (kJ/mol) |
| --- | --- | --- |
| 1 | C1-C2-O4-C5 -170°; C2-O4-C5-C6 76°; C6-C7-S8-N9 62°; C7-S8-N9-H30 -119°; C12-C13-O14-C15 166° | 0.0 |
| 2 | C1-C2-O4-C5 -170°; C2-O4-C5-C6 138°; C6-C7-S8-N9 177°; C7-S8-N9-H30 123°; C12-C13-O14-C15 84° | 0.9 |
| 3 | C1-C2-O4-C5 -171°; C2-O4-C5-C6 62°; C6-C7-S8-N9 -176°; C7-S8-N9-H30 117°; C12-C13-O14-C15 161° | 4.2 |
| 4 | C1-C2-O4-C5 -169°; C2-O4-C5-C6 76°; C6-C7-S8-N9 67°; C7-S8-N9-H30 111°; C12-C13-O14-C15 -75° | 6.4 |
| 5 | C1-C2-O4-C5 -169°; C2-O4-C5-C6 90°; C6-C7-S8-N9 64°; C7-S8-N9-H30 -122°; C12-C13-O14-C15 -60° | 7.3 |

## CC(C)c1cc(O[C@H](C)Br)c(Br)c2scnc12

| conformer | shape | ΔE (kJ/mol) |
| --- | --- | --- |
| 1 | C1-C2-C4-C5 -76°; C5-C6-O7-C8 -102°; C6-O7-C8-C9 -162° | 0.0 |
| 2 | C1-C2-C4-C5 117°; C5-C6-O7-C8 -103°; C6-O7-C8-C9 -164° | 0.4 |
| 3 | C1-C2-C4-C5 -65°; C5-C6-O7-C8 -8°; C6-O7-C8-C9 -163° | 0.5 |
| 4 | C1-C2-C4-C5 117°; C5-C6-O7-C8 -7°; C6-O7-C8-C9 -163° | 1.3 |
| 5 | C1-C2-C4-C5 -59°; C5-C6-O7-C8 60°; C6-O7-C8-C9 -171° | 4.5 |

## C[C@H](Br)Oc1cccc([C@H](O)c2c[nH]nn2)c1

| conformer | shape | ΔE (kJ/mol) |
| --- | --- | --- |
| 1 | C1-C2-O4-C5 -169°; C2-O4-C5-C6 -175°; C8-C9-C10-O11 -130°; C9-C10-O11-H26 -166°; C9-C10-C12-C13 0° | 0.0 |
| 2 | C1-C2-O4-C5 -168°; C2-O4-C5-C6 -178°; C8-C9-C10-O11 -136°; C9-C10-O11-H26 -166°; C9-C10-C12-C13 4° | 0.1 |
| 3 | C1-C2-O4-C5 -165°; C2-O4-C5-C6 -2°; C8-C9-C10-O11 30°; C9-C10-O11-H26 -157°; C9-C10-C12-C13 -17°; hydrogen bond O11-H···N16 2.26 Å | 3.9 |
| 4 | C1-C2-O4-C5 -165°; C2-O4-C5-C6 -2°; C8-C9-C10-O11 -157°; C9-C10-O11-H26 -161°; C9-C10-C12-C13 -14°; hydrogen bond O11-H···N16 2.29 Å | 5.5 |